Computed conformers (isolated molecules, atoms numbered as in the SMILES, hydrogens last, from a machine-learned potential, ±0.4 kJ/mol):

O=C(/C=C/[C@@H](O)C1CC1)c1ccccc1

| conformer | shape | energy above the lowest (kJ/mol) |
| --- | --- | --- |
| 1 | O1-C2-C3-C4 -10°; C3-C4-C5-O6 -3°; C4-C5-O6-H19 170°; C4-C5-C7-C8 157°; O1-C2-C10-C11 -17° | 0.00 |
| 2 | O1-C2-C3-C4 -14°; C3-C4-C5-O6 -11°; C4-C5-O6-H19 -60°; C4-C5-C7-C8 84°; O1-C2-C10-C11 164° | 4.47 |
| 3 | O1-C2-C3-C4 -152°; C3-C4-C5-O6 -1°; C4-C5-O6-H19 169°; C4-C5-C7-C8 156°; O1-C2-C10-C11 31° | 5.21 |
| 4 | O1-C2-C3-C4 151°; C3-C4-C5-O6 -7°; C4-C5-O6-H19 167°; C4-C5-C7-C8 158°; O1-C2-C10-C11 147° | 5.22 |
| 5 | O1-C2-C3-C4 12°; C3-C4-C5-O6 125°; C4-C5-O6-H19 -52°; C4-C5-C7-C8 87°; O1-C2-C10-C11 -164° | 6.55 |

C=C[C@H]1C=C[C@@H](C)C=C1

| conformer | shape | energy above the lowest (kJ/mol) |
| --- | --- | --- |
| 1 | C1-C2-C3-C4 118° | 0.00 |
| 2 | C1-C2-C3-C4 -12° | 3.01 |

COCOc1cccc(C2CC2)c1

| conformer | shape | energy above the lowest (kJ/mol) |
| --- | --- | --- |
| 1 | C1-O2-C3-O4 64°; O2-C3-O4-C5 74°; C3-O4-C5-C6 -12°; C8-C9-C10-C11 146° | 0.00 |
| 2 | C1-O2-C3-O4 64°; O2-C3-O4-C5 74°; C3-O4-C5-C6 169°; C8-C9-C10-C11 127° | 4.02 |
| 3 | C1-O2-C3-O4 64°; O2-C3-O4-C5 74°; C3-O4-C5-C6 169°; C8-C9-C10-C11 -55° | 4.39 |
| 4 | C1-O2-C3-O4 63°; O2-C3-O4-C5 74°; C3-O4-C5-C6 -11°; C8-C9-C10-C11 -127° | 4.42 |
| 5 | C1-O2-C3-O4 64°; O2-C3-O4-C5 74°; C3-O4-C5-C6 -11°; C8-C9-C10-C11 126° | 4.44 |

CSc1cccc(/C=C/COC(C)=O)c1

| conformer | shape | energy above the lowest (kJ/mol) |
| --- | --- | --- |
| 1 | C1-S2-C3-C4 -179°; C6-C7-C8-C9 179°; C8-C9-C10-O11 114°; C9-C10-O11-C12 77°; C10-O11-C12-C13 179° | 0.00 |
| 2 | C1-S2-C3-C4 -179°; C6-C7-C8-C9 -171°; C8-C9-C10-O11 113°; C9-C10-O11-C12 77°; C10-O11-C12-C13 -179° | 0.22 |
| 3 | C1-S2-C3-C4 179°; C6-C7-C8-C9 15°; C8-C9-C10-O11 -112°; C9-C10-O11-C12 84°; C10-O11-C12-C13 -176° | 1.57 |
| 4 | C1-S2-C3-C4 0°; C6-C7-C8-C9 164°; C8-C9-C10-O11 113°; C9-C10-O11-C12 -85°; C10-O11-C12-C13 176° | 2.20 |
| 5 | C1-S2-C3-C4 -3°; C6-C7-C8-C9 11°; C8-C9-C10-O11 126°; C9-C10-O11-C12 178°; C10-O11-C12-C13 -179° | 3.05 |